Computed reaction enthalpies from bond strengths (gas phase, 298.15 K, bond dissociation enthalpies in kcal/mol, machine-learned potential, ±0.5 kcal/mol)

CC#CC1COOC1 + Cl -> ClCC#CC1COOC1 + [H][H]
Broken: C-H in CC#CC1COOC1 91.1, Cl-H in Cl 103.0
Formed: C-Cl in ClCC#CC1COOC1 69.8, H-H in [H][H] 104.1
ΔH = 194.1 - 173.9 = 20.2 kcal/mol

CC(=O)C1COOC1 + O -> O=C(O)C1COOC1 + C
Broken: C-C in CC(=O)C1COOC1 85.1, O-H in O 118.6
Formed: C-O in O=C(O)C1COOC1 110.0, C-H in C 104.7
ΔH = 203.7 - 214.7 = -11.0 kcal/mol